Isomers, calculated (isolated molecules, 298.15 K)

**C13H15NO2 (±3 kJ/mol)**

isomer,ΔH relative to the lowest isomer listed (kJ/mol)
CC(C)(C)COC(=O)c1cccc(C#N)c1,0
CC(=O)NC/C=C/c1cccc(C(C)=O)c1,28
CC(=O)C/C=C\c1cccc(NC(C)=O)c1,29
CC(C)(C)c1cccc(C(=O)OCC#N)c1,32
CC(=O)NCC(=O)c1cccc(C2CC2)c1,61
CC(=O)CC(=O)Nc1cccc(C2CC2)c1,62
CC(=O)c1cccc(NC(=O)CC2CC2)c1,62
CC(=O)[C@@H](NC(=O)c1ccccc1)C1CC1,67
CC(=O)c1cccc(C(=O)NCC2CC2)c1,68
CC(=O)Nc1cccc(C(=O)CC2CC2)c1,69
CC(=O)CNC(=O)c1cccc(C2CC2)c1,69
C=C/C=C(/C(=O)CCO)c1ccc(N)cc1,124

**C15H21NO (±1.1 kJ/mol)**

isomer,ΔH relative to the lowest isomer listed (kJ/mol)
C=C[C@@H](CCO)C[C@H](C=C)c1ccc(N)cc1,0
C=C[C@@H](CCO)C[C@@H](C=C)c1ccc(N)cc1,9

**C11H9NO2 (±1 kJ/mol)**

isomer,ΔH relative to the lowest isomer listed (kJ/mol)
C#CC(=O)/C=C/[C@@H](O)c1ccncc1,0
C#CC(=O)/C=C\[C@@H](O)c1ccncc1,3

**C13H17F3N4O3S (±1.4 kJ/mol)**

isomer,ΔH relative to the lowest isomer listed (kJ/mol)
CN(C)[C@@H](O)c1cncnc1N(C(=O)[C@H]1COCSC1)C(F)(F)F,0
CN(C)[C@@H](O)c1cncnc1N(C(=O)[C@@H]1COCSC1)C(F)(F)F,11

**C6H14O4Si (±2 kJ/mol)**

isomer,ΔH relative to the lowest isomer listed (kJ/mol)
COC(C[SiH3])(CC(=O)O)OC,0
COC([SiH3])(CCC(=O)O)OC,35
COC([SiH3])(COC(C)=O)OC,72
COC(=O)CC([SiH3])(OC)OC,79

**C12H17NO2S (±1.1 kJ/mol)**

isomer,ΔH relative to the lowest isomer listed (kJ/mol)
O/N=C\C#C[C@@H]1CO[C@H]1SC1CCCCC1,0
O/N=C/C#C[C@@H]1CO[C@@H]1SC1CCCCC1,1
O/N=C/C#C[C@@H]1CO[C@H]1SC1CCCCC1,3
O/N=C\C#C[C@@H]1CO[C@@H]1SC1CCCCC1,4